Computed conformers (gas phase, atoms numbered as in the SMILES, hydrogens last, ±0.1 kcal/mol)

COC/C=C\[C@@H](O)C(F)(F)F

conformer  shape                                                                                                                      energy above the lowest (kcal/mol)
1          C1-O2-C3-C4 178°; O2-C3-C4-C5 -57°; C4-C5-C6-O7 86°; C5-C6-O7-H20 -62°; C5-C6-C8-F9 -61°; hydrogen bond O7-H···O2 2.01 Å   0.00
2          C1-O2-C3-C4 -178°; O2-C3-C4-C5 72°; C4-C5-C6-O7 -21°; C5-C6-O7-H20 -23°; C5-C6-C8-F9 -63°; hydrogen bond O7-H···O2 1.83 Å  0.15
3          C1-O2-C3-C4 -69°; O2-C3-C4-C5 -65°; C4-C5-C6-O7 75°; C5-C6-O7-H20 -61°; C5-C6-C8-F9 -61°; hydrogen bond O7-H···O2 1.92 Å   0.50
4          C1-O2-C3-C4 72°; O2-C3-C4-C5 29°; C4-C5-C6-O7 43°; C5-C6-O7-H20 -73°; C5-C6-C8-F9 177°; hydrogen bond O7-H···O2 1.86 Å     0.68
5          C1-O2-C3-C4 -176°; O2-C3-C4-C5 -139°; C4-C5-C6-O7 152°; C5-C6-O7-H20 -179°; C5-C6-C8-F9 -175°                              0.85

COC/C=C/[C@@H](O)[C@@H]1CO1

conformer  shape                                                                                                                       energy above the lowest (kcal/mol)
1          C1-O2-C3-C4 -70°; O2-C3-C4-C5 121°; C4-C5-C6-O7 -4°; C5-C6-O7-H19 165°; C5-C6-C8-C9 -89°; hydrogen bond O7-H···O10 2.20 Å   0.00
2          C1-O2-C3-C4 180°; O2-C3-C4-C5 129°; C4-C5-C6-O7 133°; C5-C6-O7-H19 163°; C5-C6-C8-C9 -86°; hydrogen bond O7-H···O10 2.18 Å  0.20
3          C1-O2-C3-C4 176°; O2-C3-C4-C5 121°; C4-C5-C6-O7 -5°; C5-C6-O7-H19 164°; C5-C6-C8-C9 -89°; hydrogen bond O7-H···O10 2.19 Å   0.21
4          C1-O2-C3-C4 -176°; O2-C3-C4-C5 -122°; C4-C5-C6-O7 0°; C5-C6-O7-H19 167°; C5-C6-C8-C9 -90°; hydrogen bond O7-H···O10 2.21 Å  0.41
5          C1-O2-C3-C4 -177°; O2-C3-C4-C5 2°; C4-C5-C6-O7 -120°; C5-C6-O7-H19 172°; C5-C6-C8-C9 -89°; hydrogen bond O7-H···O10 2.22 Å  1.22

COC/C=C/[C@@H](O)[C@H]1CO1

conformer  shape                                                                                                                      energy above the lowest (kcal/mol)
1          C1-O2-C3-C4 178°; O2-C3-C4-C5 0°; C4-C5-C6-O7 -4°; C5-C6-O7-H19 176°; C5-C6-C8-C9 101°                                     0.00
2          C1-O2-C3-C4 -70°; O2-C3-C4-C5 122°; C4-C5-C6-O7 2°; C5-C6-O7-H19 75°; C5-C6-C8-C9 -154°; hydrogen bond O7-H···O10 2.24 Å   0.19
3          C1-O2-C3-C4 178°; O2-C3-C4-C5 -2°; C4-C5-C6-O7 117°; C5-C6-O7-H19 76°; C5-C6-C8-C9 -153°; hydrogen bond O7-H···O10 2.22 Å  0.46
4          C1-O2-C3-C4 -69°; O2-C3-C4-C5 122°; C4-C5-C6-O7 -4°; C5-C6-O7-H19 176°; C5-C6-C8-C9 100°                                   0.66
5          C1-O2-C3-C4 -82°; O2-C3-C4-C5 -10°; C4-C5-C6-O7 -4°; C5-C6-O7-H19 176°; C5-C6-C8-C9 100°                                   0.79

COC/C=C\[C@@H](O)[C@@H]1CO1

conformer  shape                                                                                                                       energy above the lowest (kcal/mol)
1          C1-O2-C3-C4 -179°; O2-C3-C4-C5 64°; C4-C5-C6-O7 142°; C5-C6-O7-H19 162°; C5-C6-C8-C9 -87°; hydrogen bond O7-H···O10 2.17 Å  0.00
2          C1-O2-C3-C4 69°; O2-C3-C4-C5 60°; C4-C5-C6-O7 143°; C5-C6-O7-H19 162°; C5-C6-C8-C9 -85°; hydrogen bond O7-H···O10 2.16 Å    0.45
3          C1-O2-C3-C4 -179°; O2-C3-C4-C5 15°; C4-C5-C6-O7 154°; C5-C6-O7-H19 164°; C5-C6-C8-C9 -85°; hydrogen bond O7-H···O10 2.19 Å  0.50
4          C1-O2-C3-C4 72°; O2-C3-C4-C5 -119°; C4-C5-C6-O7 135°; C5-C6-O7-H19 164°; C5-C6-C8-C9 -87°; hydrogen bond O7-H···O10 2.20 Å  0.53
5          C1-O2-C3-C4 176°; O2-C3-C4-C5 124°; C4-C5-C6-O7 138°; C5-C6-O7-H19 162°; C5-C6-C8-C9 -85°; hydrogen bond O7-H···O10 2.18 Å  1.02

COC/C=C\[C@@H](O)[C@H]1CO1

conformer  shape                                                                                                                       energy above the lowest (kcal/mol)
1          C1-O2-C3-C4 -180°; O2-C3-C4-C5 60°; C4-C5-C6-O7 138°; C5-C6-O7-H19 80°; C5-C6-C8-C9 -153°; hydrogen bond O7-H···O10 2.19 Å  0.00
2          C1-O2-C3-C4 66°; O2-C3-C4-C5 59°; C4-C5-C6-O7 136°; C5-C6-O7-H19 173°; C5-C6-C8-C9 109°                                     0.39
3          C1-O2-C3-C4 72°; O2-C3-C4-C5 -118°; C4-C5-C6-O7 116°; C5-C6-O7-H19 75°; C5-C6-C8-C9 -150°; hydrogen bond O7-H···O10 2.23 Å  0.41

COC/C=C/[C@@H](O)C=O

conformer  shape                                                                                                                         energy above the lowest (kcal/mol)
1          C1-O2-C3-C4 -180°; O2-C3-C4-C5 1°; C4-C5-C6-O7 -5°; C5-C6-O7-H18 123°; C5-C6-C8-O9 -125°; hydrogen bond O7-H···O9 2.03 Å      0.00
2          C1-O2-C3-C4 -71°; O2-C3-C4-C5 124°; C4-C5-C6-O7 132°; C5-C6-O7-H18 123°; C5-C6-C8-O9 -122°; hydrogen bond O7-H···O9 2.04 Å    0.65
3          C1-O2-C3-C4 -177°; O2-C3-C4-C5 -124°; C4-C5-C6-O7 132°; C5-C6-O7-H18 124°; C5-C6-C8-O9 -123°; hydrogen bond O7-H···O9 2.04 Å  0.82
4          C1-O2-C3-C4 82°; O2-C3-C4-C5 12°; C4-C5-C6-O7 -3°; C5-C6-O7-H18 123°; C5-C6-C8-O9 -125°; hydrogen bond O7-H···O9 2.04 Å       0.97
5          C1-O2-C3-C4 82°; O2-C3-C4-C5 8°; C4-C5-C6-O7 126°; C5-C6-O7-H18 123°; C5-C6-C8-O9 -122°; hydrogen bond O7-H···O9 2.04 Å       1.09